Reaction enthalpies from bond strengths, calculated (isolated molecules, 298.15 K, bond dissociation enthalpies in kcal/mol, ±0.5 kcal/mol)

C=C(COC=CF)SC + methane (C) → CC=CF + C=C(CO)SC
Broken: C-O in C=C(COC=CF)SC 99.6, C-H in methane (C) 104.7
Formed: C-C in CC=CF 105.3, O-H in C=C(CO)SC 106.1
ΔH = 204.3 - 211.4 = -7.1 kcal/mol

O=Cc1cccc(Cl)c1 + hydrogen chloride (Cl) → O=Cc1cc(Cl)ccc1Cl + hydrogen ([H][H])
Broken: C-H in O=Cc1cccc(Cl)c1 115.7, Cl-H in hydrogen chloride (Cl) 103.0
Formed: C-Cl in O=Cc1cc(Cl)ccc1Cl 97.2, H-H in hydrogen ([H][H]) 104.1
ΔH = 218.7 - 201.3 = 17.4 kcal/mol